**Calculated torsional profiles (isolated molecules, the rest relaxed at each angle, atoms numbered as in the SMILES, hydrogens last, ±0.4 kJ/mol)**

**CC(C)/C=C/c1ccccc1**

| C1-C2-C4-C5 angle (degrees) | relative energy (kJ/mol) |
| --- | --- |
| -150 | 4.0 |
| -120 | 0.0 |
| -90 | 3.3 |
| -60 | 9.0 |
| -30 | 5.5 |
| 0 | 1.6 |
| 30 | 5.5 |
| 60 | 9.0 |
| 90 | 3.3 |
| 120 | 0.0 |
| 150 | 4.0 |
| 180 | 9.3 |

**C/C=C/O[Si](C)(C)C**

| C3-O4-Si5-C6 angle (degrees) | relative energy (kJ/mol) |
| --- | --- |
| -150 | 1.5 |
| -120 | 2.6 |
| -90 | 1.5 |
| -60 | 0.0 |
| -30 | 1.3 |
| 0 | 2.6 |
| 30 | 1.3 |
| 60 | 0.0 |
| 90 | 1.5 |
| 120 | 2.6 |
| 150 | 1.5 |
| 180 | 0.0 |

**C=C(C)C(C)=S**

| C1-C2-C4-C5 angle (degrees) | relative energy (kJ/mol) |
| --- | --- |
| -150 | 11.3 |
| -120 | 16.4 |
| -90 | 21.0 |
| -60 | 14.8 |
| -30 | 5.2 |
| 0 | 0.0 |
| 30 | 5.2 |
| 60 | 14.8 |
| 90 | 21.0 |
| 120 | 16.4 |
| 150 | 11.3 |
| 180 | 12.7 |